Calculated conformers (gas phase, atoms numbered as in the SMILES, hydrogens last, ±0.4 kJ/mol)

CC(=O)Oc1cc(N)nc(CN)n1:

conformer	shape	ΔE (kJ/mol)
1	C1-C2-O4-C5 179°; C2-O4-C5-C6 -36°; C6-C7-N8-H18 22°; N9-C10-C11-N12 -163°; C10-C11-N12-H22 -47°	0.0
2	C1-C2-O4-C5 -170°; C2-O4-C5-C6 -111°; C6-C7-N8-H18 -168°; N9-C10-C11-N12 178°; C10-C11-N12-H22 -58°	0.5
3	C1-C2-O4-C5 178°; C2-O4-C5-C6 -39°; C6-C7-N8-H18 21°; N9-C10-C11-N12 -26°; C10-C11-N12-H22 50°	1.1
4	C1-C2-O4-C5 170°; C2-O4-C5-C6 109°; C6-C7-N8-H18 167°; N9-C10-C11-N12 -46°; C10-C11-N12-H22 51°	1.9

CC(=O)Oc1nc(C(C)C)cc(S(C)(=O)=O)n1:

conformer	shape	ΔE (kJ/mol)
1	C1-C2-O4-C5 -175°; C2-O4-C5-N6 -110°; N6-C7-C8-C9 62°; C11-C12-S13-C14 135°	0.0
2	C1-C2-O4-C5 176°; C2-O4-C5-N6 108°; N6-C7-C8-C9 -120°; C11-C12-S13-C14 -134°	2.8
3	C1-C2-O4-C5 -178°; C2-O4-C5-N6 91°; N6-C7-C8-C9 -125°; C11-C12-S13-C14 -134°	3.1

CC(=O)Oc1nc(CN)cc(S(C)(=O)=O)n1:

conformer	shape	ΔE (kJ/mol)
1	C1-C2-O4-C5 -174°; C2-O4-C5-N6 -112°; N6-C7-C8-N9 -168°; C7-C8-N9-H22 -164°; C10-C11-S12-C13 138°	0.0
2	C1-C2-O4-C5 174°; C2-O4-C5-N6 110°; N6-C7-C8-N9 -167°; C7-C8-N9-H22 -162°; C10-C11-S12-C13 -136°	0.2
3	C1-C2-O4-C5 -174°; C2-O4-C5-N6 -113°; N6-C7-C8-N9 -50°; C7-C8-N9-H22 53°; C10-C11-S12-C13 134°	0.8
4	C1-C2-O4-C5 -174°; C2-O4-C5-N6 -111°; N6-C7-C8-N9 -40°; C7-C8-N9-H22 51°; C10-C11-S12-C13 135°	0.9
5	C1-C2-O4-C5 -175°; C2-O4-C5-N6 78°; N6-C7-C8-N9 169°; C7-C8-N9-H22 -80°; C10-C11-S12-C13 142°	3.3

CC(=O)Oc1nc(O)cc(S(C)(=O)=O)n1:

conformer	shape	ΔE (kJ/mol)
1	C1-C2-O4-C5 -174°; C2-O4-C5-N6 -109°; N6-C7-O8-H19 0°; C9-C10-S11-C12 134°	0.0
2	C1-C2-O4-C5 -180°; C2-O4-C5-N6 -91°; N6-C7-O8-H19 1°; C9-C10-S11-C12 134°	0.4
3	C1-C2-O4-C5 -176°; C2-O4-C5-N6 75°; N6-C7-O8-H19 -1°; C9-C10-S11-C12 136°	2.9
4	C1-C2-O4-C5 -175°; C2-O4-C5-N6 68°; N6-C7-O8-H19 -2°; C9-C10-S11-C12 134°	3.0